Computed forces (eV/Å, ±0.009) and positions (Å), distorted molecules. Atoms in the order of the SMILES, hydrogens last

O=[N+]([O-])CO/C=C/B(O)O:

Energy above the relaxed shape: 1.306 eV

Forces:
O1 0.889 0.389 1.283
N2 -1.715 2.440 -5.583
O3 0.813 -2.445 3.346
C4 -4.674 -1.709 -1.755
O5 2.233 2.120 4.076
C6 0.729 -2.174 -2.609
C7 -1.035 0.226 -0.043
B8 1.151 2.518 3.607
O9 0.619 -0.286 0.110
O10 -0.070 -2.272 -4.354
H11 1.481 0.241 -0.412
H12 0.839 -0.137 -0.145
H13 0.464 0.645 1.450
H14 0.273 -0.097 0.012
H15 -0.468 -0.120 -0.355
H16 -1.530 0.661 1.371

Positions:
O1 0.019 -1.925 -2.573
N2 0.756 -1.800 -1.548
O3 0.900 -2.615 -0.745
C4 1.583 -0.397 -1.528
O5 1.823 -0.216 -0.285
C6 0.881 0.391 0.575
C7 -0.407 0.378 0.298
B8 -1.368 0.876 1.370
O9 -2.722 0.973 1.295
O10 -0.750 1.474 2.626
H11 2.356 -0.669 -2.184
H12 0.796 0.260 -1.949
H13 1.366 0.620 1.462
H14 -0.809 0.019 -0.643
H15 -3.021 0.570 0.488
H16 -1.474 1.718 3.146

C=CO[C@H](/C=C\P(C)C)c1ccncc1:

Energy above the relaxed shape: 0.406 eV

Forces:
C1 1.574 0.053 -0.407
C2 -2.087 0.458 0.769
O3 0.907 -0.460 -0.465
C4 -0.228 0.907 -0.585
C5 0.407 0.353 -1.215
C6 -1.735 -0.989 2.820
P7 -0.076 -0.218 -0.238
C8 -0.110 1.254 0.205
C9 0.963 1.114 -0.640
C10 -0.545 1.837 -0.922
C11 -0.237 -2.538 -0.235
C12 0.259 0.806 -0.850
N13 -0.199 0.306 0.711
C14 0.622 -0.352 0.702
C15 0.049 0.306 0.383
H16 -0.468 -0.141 0.077
H17 -0.128 -0.508 0.200
H18 0.156 0.004 -0.128
H19 0.530 -0.119 0.611
H20 -0.378 0.216 -0.365
H21 1.763 -0.067 -0.769
H22 0.004 0.014 -0.028
H23 -0.240 -1.611 -0.099
H24 0.128 0.285 -0.096
H25 -1.115 -0.037 0.184
H26 0.320 -0.302 0.059
H27 -0.089 -0.183 0.286
H28 0.204 0.171 0.244
H29 -0.088 0.037 0.244
H30 -0.287 0.022 -0.603
H31 0.126 -0.618 0.150

Positions:
C1 -2.569 -1.915 1.662
C2 -1.427 -2.650 1.639
O3 -0.232 -2.299 1.175
C4 -0.140 -1.078 0.491
C5 1.155 -1.099 -0.280
C6 1.335 -0.570 -1.535
P7 0.061 0.280 -2.473
C8 0.555 -0.312 -4.143
C9 0.870 1.898 -2.523
C10 -0.113 0.076 1.477
C11 -0.557 1.397 1.092
C12 -0.530 2.397 2.022
N13 0.015 2.283 3.226
C14 0.440 1.085 3.571
C15 0.401 -0.039 2.741
H16 -3.415 -2.345 2.145
H17 -2.613 -0.892 1.276
H18 -1.415 -3.630 2.098
H19 -0.988 -0.950 -0.228
H20 1.993 -1.560 0.267
H21 2.275 -0.674 -1.960
H22 1.627 -0.237 -4.317
H23 0.219 -1.298 -4.249
H24 0.002 0.247 -4.892
H25 1.948 1.852 -2.859
H26 0.303 2.562 -3.198
H27 0.872 2.409 -1.565
H28 -1.022 1.517 0.112
H29 -0.872 3.380 1.719
H30 0.881 0.999 4.579
H31 0.784 -0.960 3.113

N#CC/C=C\C=C/c1ccc(Cl)cc1:

Energy above the relaxed shape: 5.744 eV

Forces:
N1 -9.237 2.691 0.603
C2 10.355 -3.615 -0.806
C3 -1.877 3.225 0.930
C4 3.220 0.316 1.614
C5 -3.283 6.591 -2.021
C6 0.118 -3.493 -3.261
C7 2.822 1.765 4.145
C8 -4.822 6.942 5.379
C9 7.621 -10.605 -5.931
C10 -6.034 8.854 5.040
C11 5.311 0.679 3.409
Cl12 -1.588 -2.300 -3.133
C13 -6.965 1.176 -2.725
C14 -1.214 1.865 -1.409
H15 0.365 -0.473 0.641
H16 0.150 -1.598 -0.352
H17 0.446 -1.912 0.902
H18 -1.662 -2.557 -1.666
H19 -0.442 0.449 0.184
H20 -0.125 -0.629 -0.409
H21 -2.260 0.610 -0.944
H22 4.428 -5.643 -2.040
H23 3.743 -0.425 1.916
H24 0.930 -1.910 -0.068

Positions:
N1 4.868 -0.009 2.877
C2 3.623 0.311 2.971
C3 2.212 0.345 3.159
C4 1.325 -0.602 2.441
C5 0.647 -0.309 1.408
C6 0.100 1.169 1.044
C7 -0.660 1.365 -0.147
C8 -0.947 0.460 -1.252
C9 -0.163 -0.433 -1.568
C10 -0.534 -1.436 -2.781
C11 -1.871 -1.226 -3.261
Cl12 -2.458 -2.086 -4.471
C13 -2.596 -0.227 -2.670
C14 -2.257 0.600 -1.671
H15 1.978 0.320 4.214
H16 1.927 1.452 2.997
H17 1.429 -1.615 2.613
H18 0.060 -1.003 0.983
H19 0.463 1.971 1.652
H20 -0.994 2.415 -0.201
H21 0.902 -0.609 -1.115
H22 -0.011 -2.178 -3.024
H23 -3.803 -0.077 -3.242
H24 -2.871 1.542 -1.437

COc1ccc(C[C@H](F)B(O)O)cc1:

Energy above the relaxed shape: 2.729 eV

Forces:
C1 2.315 -0.540 -3.815
O2 -1.520 0.815 1.861
C3 4.085 -5.226 -2.624
C4 -1.253 -2.627 5.717
C5 -1.350 2.961 -2.282
C6 0.814 0.045 0.825
C7 0.463 -5.076 -0.850
C8 3.615 1.099 -1.721
F9 -1.584 0.746 0.257
B10 3.941 -4.051 1.772
O11 -2.874 2.690 -1.325
O12 0.686 -1.375 -0.528
C13 3.342 -9.485 3.554
C14 -3.843 7.910 -1.498
H15 -0.308 -0.160 0.496
H16 0.419 0.074 0.568
H17 -1.510 -0.268 2.181
H18 -0.253 1.448 -0.926
H19 0.409 -0.234 -0.320
H20 -1.362 1.544 -1.065
H21 -0.563 1.583 1.107
H22 -0.657 0.156 1.210
H23 0.012 0.643 0.732
H24 -1.435 1.851 -0.310
H25 -2.956 6.870 -2.207
H26 1.368 -1.395 -0.812

Positions:
C1 -1.312 -2.783 3.103
O2 -1.742 -1.580 2.564
C3 -1.238 -1.051 1.473
C4 -0.239 -1.765 0.566
C5 0.288 -1.280 -0.534
C6 -0.305 -0.032 -1.044
C7 0.262 0.651 -2.249
C8 1.475 1.389 -2.009
F9 2.616 0.483 -1.681
B10 1.388 2.559 -0.940
O11 0.563 3.514 -1.064
O12 2.211 2.466 0.182
C13 -1.253 0.653 -0.304
C14 -1.699 0.014 0.939
H15 -1.427 -3.553 2.321
H16 -0.243 -2.756 3.253
H17 -1.818 -3.030 3.951
H18 0.104 -2.764 1.003
H19 1.023 -1.800 -1.101
H20 -0.476 1.242 -2.660
H21 0.517 -0.197 -3.025
H22 1.865 1.735 -3.021
H23 0.563 4.134 -0.355
H24 2.791 1.636 0.190
H25 -1.581 1.485 -0.579
H26 -2.500 0.650 1.499